## Vibrations (calculated, gas phase, harmonic)

### O=[N+]([O-])c1ccc(C(O)(O)CC2CCC2)cc1, C12H15NO4

Harmonic vibrations (cm^-1): 27, 32, 50, 60, 103, 123, 153, 164, 232, 262, 282, 289, 310, 320, 353, 412, 420, 426, 470, 491, 517, 541, 606, 632, 638, 657, 713, 754, 774, 782, 800, 859, 867, 875, 890, 918, 937, 964, 979, 990, 993, 1005, 1033, 1037, 1084, 1110, 1123, 1133, 1140, 1163, 1194, 1200, 1204, 1219, 1258, 1262, 1268, 1279, 1294, 1322, 1336, 1347, 1359, 1386, 1409, 1425, 1439, 1480, 1484, 1491, 1518, 1534, 1585, 1651, 1655, 3021, 3044, 3049, 3056, 3070, 3081, 3114, 3119, 3134, 3201, 3222, 3236, 3236, 3806, 3821
Zero-point energy: 163.4 kcal/mol
Entropy at 298.15 K (vibrations below 60 cm^-1 counted as 60): 526.5 J/(mol K)
Rotational constants (GHz): 0.790, 0.251, 0.223

### CC(C)(C)CSCc1ccc(C#N)cc1, C13H17NS

Harmonic vibrations (cm^-1): 20, 36, 46, 77, 108, 129, 162, 210, 216, 237, 280, 297, 310, 320, 332, 352, 390, 402, 408, 419, 469, 484, 548, 559, 653, 681, 718, 738, 756, 789, 836, 843, 853, 855, 918, 934, 953, 956, 962, 975, 990, 1040, 1048, 1051, 1124, 1159, 1184, 1197, 1219, 1225, 1232, 1272, 1290, 1314, 1319, 1322, 1348, 1397, 1401, 1424, 1441, 1457, 1474, 1486, 1492, 1496, 1511, 1513, 1527, 1546, 1612, 1659, 2280, 3020, 3023, 3027, 3038, 3062, 3090, 3095, 3100, 3101, 3105, 3108, 3112, 3119, 3179, 3189, 3209, 3210
Zero-point energy: 168.8 kcal/mol
Entropy at 298.15 K (vibrations below 60 cm^-1 counted as 60): 524.6 J/(mol K)
Rotational constants (GHz): 1.047, 0.258, 0.233

### CC(=O)NCC(=O)OCO, C5H9NO4

Harmonic vibrations (cm^-1): 24, 46, 55, 99, 105, 158, 170, 246, 293, 346, 445, 463, 528, 555, 620, 625, 638, 735, 891, 981, 997, 1017, 1026, 1062, 1076, 1141, 1182, 1240, 1246, 1280, 1312, 1396, 1413, 1427, 1467, 1481, 1490, 1501, 1523, 1554, 1744, 1778, 3056, 3060, 3079, 3088, 3144, 3152, 3185, 3643, 3806
Zero-point energy: 95.2 kcal/mol
Entropy at 298.15 K (vibrations below 60 cm^-1 counted as 60): 442.5 J/(mol K)
Rotational constants (GHz): 4.325, 0.522, 0.482

### OCCc1ccsc1, C6H8OS

Harmonic vibrations (cm^-1): 48, 101, 155, 276, 337, 359, 451, 480, 554, 654, 682, 697, 793, 847, 864, 890, 907, 916, 973, 1056, 1093, 1100, 1179, 1200, 1224, 1276, 1359, 1390, 1422, 1429, 1443, 1483, 1514, 1579, 3016, 3047, 3098, 3108, 3210, 3240, 3254, 3815
Zero-point energy: 80.8 kcal/mol
Entropy at 298.15 K (vibrations below 60 cm^-1 counted as 60): 369.3 J/(mol K)
Rotational constants (GHz): 3.985, 1.040, 0.941

### CCCC(=O)C[S@](C)=O, C6H12O2S

Harmonic vibrations (cm^-1): 31, 61, 73, 115, 163, 171, 216, 250, 267, 319, 348, 378, 415, 504, 635, 664, 699, 758, 835, 876, 892, 932, 956, 989, 1059, 1074, 1104, 1128, 1155, 1193, 1238, 1266, 1331, 1341, 1344, 1417, 1422, 1446, 1451, 1462, 1470, 1498, 1510, 1516, 1757, 3010, 3037, 3047, 3051, 3056, 3071, 3090, 3114, 3120, 3143, 3158, 3165
Zero-point energy: 109.8 kcal/mol
Entropy at 298.15 K (vibrations below 60 cm^-1 counted as 60): 439.8 J/(mol K)
Rotational constants (GHz): 2.380, 0.757, 0.672